Distorted molecules: computed positions (bohr) and forces (hartree/bohr, ±0.00018); atoms in the order of the SMILES, hydrogens last

# CP(C)[C@@H](O)/C=C/c1ccc(N)cc1

Energy above the relaxed shape: 0.1353 hartree

30
positions, forces
C 1.766 4.271 -4.391 0.0786 0.0235 -0.0074
P 3.314 5.566 -1.452 -0.0168 0.0012 -0.0083
C 6.495 6.326 -2.595 0.0117 -0.0326 0.1142
C 3.845 2.481 0.241 0.0757 0.0446 -0.0604
O 5.491 3.228 2.152 0.0161 -0.0594 0.0746
C 1.578 1.477 0.952 -0.1235 -0.0977 0.0575
C 0.733 -0.999 0.137 0.0071 0.1011 0.0504
C -1.562 -2.245 0.972 0.0386 -0.0637 -0.0745
C -1.866 -4.822 -0.277 -0.0970 0.0903 0.1122
C -4.201 -6.042 0.506 0.0748 -0.0465 -0.0603
C -5.986 -5.242 2.134 0.0632 0.1075 0.0050
N -8.143 -6.381 2.620 -0.0394 -0.0012 0.0034
C -5.387 -2.715 2.996 -0.1014 0.0116 0.0734
C -3.390 -1.197 2.510 0.0095 -0.0778 -0.0363
H 0.063 3.479 -3.992 -0.0472 -0.0276 0.0124
H 3.177 2.936 -5.252 -0.0194 0.0074 0.0039
H 1.480 5.845 -5.683 0.0009 0.0001 -0.0013
H 7.394 4.890 -3.549 0.0193 -0.0341 -0.0255
H 6.438 7.926 -3.557 -0.0021 0.0726 -0.0472
H 7.745 6.740 -0.727 -0.0303 -0.0098 -0.0430
H 4.991 1.257 -1.022 -0.0142 -0.0011 -0.0023
H 5.641 1.592 3.336 -0.0023 0.0614 -0.0383
H 0.392 2.406 2.663 0.0319 -0.0155 -0.0455
H 1.940 -1.762 -1.219 0.0138 -0.0223 -0.0215
H -0.503 -5.514 -1.436 0.0326 -0.0233 -0.0321
H -4.298 -7.926 -0.316 -0.0110 -0.0026 0.0011
H -9.011 -6.049 4.232 -0.0066 0.0111 0.0175
H -7.973 -8.165 2.355 -0.0045 -0.0517 -0.0094
H -6.977 -1.794 4.485 0.0414 -0.0264 -0.0418
H -3.050 0.522 3.222 0.0004 0.0610 0.0295

# CC/C(C)=C\CN

Energy above the relaxed shape: 0.0138 hartree

20
positions, forces
C -0.657 -2.031 3.752 0.0061 0.0098 0.0550
C 1.242 -0.989 1.994 0.0406 -0.0042 -0.0073
C 0.321 1.268 0.612 -0.0215 0.0017 -0.0414
C 0.554 3.763 1.933 0.0053 0.0018 -0.0359
C -0.787 1.128 -1.729 0.0159 0.0028 0.0364
C -1.171 -1.128 -3.334 0.0381 -0.0257 0.0265
N 0.192 -0.806 -5.658 0.0275 -0.0224 -0.0422
H -1.269 -0.577 5.147 0.0015 -0.0070 -0.0105
H -2.275 -2.674 2.819 -0.0250 -0.0114 -0.0155
H 0.117 -3.544 4.946 -0.0019 0.0004 -0.0072
H 1.811 -2.508 0.673 -0.0010 0.0092 0.0040
H 3.011 -0.455 3.057 -0.0162 -0.0051 -0.0090
H 2.545 4.155 2.178 0.0046 0.0041 0.0072
H -0.403 3.708 3.669 -0.0093 0.0011 0.0285
H -0.269 5.291 0.790 0.0028 -0.0055 0.0036
H -1.358 2.856 -2.604 -0.0043 0.0107 -0.0037
H -0.583 -2.903 -2.340 -0.0040 0.0127 -0.0008
H -3.081 -1.409 -3.741 -0.0336 0.0004 -0.0093
H -0.018 -2.412 -6.820 -0.0007 0.0250 0.0171
H 2.145 -0.709 -5.405 -0.0246 0.0016 0.0045

# O=C(/C=C/[C@@H](O)CCO)[N+](=O)[O-]

Energy above the relaxed shape: 0.0772 hartree

21
positions, forces
O 3.983 -5.761 4.196 0.1796 -0.0855 0.0704
C 2.382 -4.726 3.395 -0.1783 0.0742 -0.0580
C 1.961 -2.240 2.250 0.2273 -0.0376 0.0455
C 0.041 -1.149 1.619 -0.1444 0.0467 -0.0481
C -0.118 1.320 0.434 -0.0008 0.0586 -0.0492
O 2.294 2.645 0.348 -0.0096 -0.0786 0.0618
C -1.140 1.158 -2.432 0.0296 -0.0197 0.0298
C -1.779 3.635 -3.486 -0.0358 0.0371 -0.0071
O 0.414 5.143 -3.623 0.0058 0.0526 -0.0064
N -0.207 -6.157 3.664 -0.0412 0.0528 0.0429
O -1.022 -7.210 1.868 -0.0063 -0.0353 -0.0447
O -1.556 -5.606 5.540 0.0282 -0.0087 -0.0103
H 3.953 -1.140 2.082 -0.0484 -0.0267 0.0037
H -1.704 -2.217 1.674 -0.0094 0.0051 0.0027
H -1.560 2.541 1.375 0.0099 -0.0098 0.0019
H 2.177 3.976 -0.719 -0.0111 0.0510 -0.0452
H -2.835 0.000 -2.411 0.0020 -0.0066 -0.0067
H 0.427 0.462 -3.657 -0.0135 -0.0089 0.0123
H -2.455 3.405 -5.428 -0.0062 -0.0030 0.0029
H -3.333 4.603 -2.361 0.0174 -0.0096 -0.0107
H 0.017 6.950 -4.144 0.0052 -0.0481 0.0124